## Calculated enthalpies of homolysis (isolated molecules, 298.15 K, some bonds left out, ±2 kJ/mol)

### NC(=O)c1cc(N)cc(Br)c1

bond	radicals formed	enthalpy of homolysis (kJ/mol)
C-Br	NC(=O)c1c[c]cc(N)c1 + [Br]	343
N-H	[NH]c1cc(Br)cc(C(N)=O)c1 + [H]	388
C-N	[NH2] + Nc1cc(Br)cc([C]=O)c1	413
C-C	N[C]=O + Nc1c[c]cc(Br)c1	421
C-N	NC(=O)c1c[c]cc(Br)c1 + [NH2]	441
N-H	[NH]C(=O)c1cc(N)cc(Br)c1 + [H]	464
C-H	NC(=O)c1[c]c(N)cc(Br)c1 + [H]	473
C-H	NC(=O)c1[c]c(Br)cc(N)c1 + [H]	474
C-H	NC(=O)c1cc(N)[c]c(Br)c1 + [H]	480

### CC(=O)C1=CC(c2ccccc2)C1

bond	radicals formed	enthalpy of homolysis (kJ/mol)
C-H	CC(=O)C1=C[C](c2ccccc2)C1 + [H]	325
C-C	[CH3] + O=[C]C1=CC(c2ccccc2)C1	357
C-C	CC(=O)C1=C[CH]C1 + [c]1ccccc1	379
C-H	CC(=O)C1=CC(c2ccccc2)[CH]1 + [H]	389
C-H	[CH2]C(=O)C1=CC(c2ccccc2)C1 + [H]	402
C-C	C[C]=O + [C]1=CC(c2ccccc2)C1	412
C-H	CC(=O)C1=[C]C(c2ccccc2)C1 + [H]	466
C-H	CC(=O)C1=CC(c2c[c]ccc2)C1 + [H]	471
C-H	CC(=O)C1=CC(c2[c]cccc2)C1 + [H]	472
C-H	CC(=O)C1=CC(c2cc[c]cc2)C1 + [H]	473

### COCOC(=O)CBr

bond	radicals formed	enthalpy of homolysis (kJ/mol)
C-Br	[CH2]C(=O)OCOC + [Br]	266
C-O	[CH3] + [O]COC(=O)CBr	349
C-C	COCO[C]=O + [CH2]Br	369
C-O	C[O] + [CH2]OC(=O)CBr	375
C-O	[CH2]OC + [O]C(=O)CBr	379
C-H	COCOC(=O)[CH]Br + [H]	390
C-O	COC[O] + O=[C]CBr	397
C-H	[CH2]OCOC(=O)CBr + [H]	410
C-H	CO[CH]OC(=O)CBr + [H]	412

### CSc1cccc(O)c1

bond	radicals formed	enthalpy of homolysis (kJ/mol)
C-S	[CH3] + Oc1cccc([S])c1	282
C-S	C[S] + Oc1c[c]ccc1	362
O-H	CSc1cccc([O])c1 + [H]	364
C-H	[CH2]Sc1cccc(O)c1 + [H]	394
C-O	CSc1c[c]ccc1 + [OH]	466
C-H	CSc1c[c]cc(O)c1 + [H]	471
C-H	CSc1[c]ccc(O)c1 + [H]	474
C-H	CSc1cc[c]c(O)c1 + [H]	477
C-H	CSc1[c]c(O)ccc1 + [H]	478

### C#Cc1cc(S)cc(C(C)C)c1

bond	radicals formed	enthalpy of homolysis (kJ/mol)
C-C	C#Cc1cc(S)cc([CH]C)c1 + [CH3]	321
S-H	C#Cc1cc([S])cc(C(C)C)c1 + [H]	338
C-H	C#Cc1cc(S)cc([C](C)C)c1 + [H]	364
C-S	C#Cc1c[c]cc(C(C)C)c1 + [SH]	367
C-C	C#Cc1c[c]cc(S)c1 + C[CH]C	424
C-H	C#Cc1cc(S)cc(C([CH2])C)c1 + [H]	425
C-H	C#Cc1cc(S)[c]c(C(C)C)c1 + [H]	472
C-H	C#Cc1[c]c(C(C)C)cc(S)c1 + [H]	477
C-H	C#Cc1[c]c(S)cc(C(C)C)c1 + [H]	478
C-H	[C]#Cc1cc(S)cc(C(C)C)c1 + [H]	547
C-C	[C]#C + CC(C)c1c[c]cc(S)c1	583

### C#CC=CCC#N

bond	radicals formed	enthalpy of homolysis (kJ/mol)
C-H	C#CC=C[CH]C#N + [H]	327
C-C	[CH]=CC#C + [CH2]C#N	401
C-C	C#CC=C[CH2] + [C]#N	422
C-H	C#C[C]=CCC#N + [H]	431
C-H	C#CC=[C]CC#N + [H]	469
C-H	[C]#CC=CCC#N + [H]	551
C-C	[C]#C + [CH]=CCC#N	581

### Nc1ccc(CC(O)O)cc1

bond	radicals formed	enthalpy of homolysis (kJ/mol)
C-C	[CH2]c1ccc(N)cc1 + O[CH]O	332
N-H	[NH]c1ccc(CC(O)O)cc1 + [H]	379
C-H	Nc1ccc([CH]C(O)O)cc1 + [H]	394
C-H	Nc1ccc(C[C](O)O)cc1 + [H]	400
C-O	Nc1ccc(C[CH]O)cc1 + [OH]	419
C-N	[NH2] + OC(O)Cc1cc[c]cc1	436
C-C	Nc1cc[c]cc1 + [CH2]C(O)O	443
O-H	Nc1ccc(CC([O])O)cc1 + [H]	446
C-H	Nc1c[c]c(CC(O)O)cc1 + [H]	470
C-H	Nc1[c]cc(CC(O)O)cc1 + [H]	473

### O=C(Cc1ccccc1)ON=CCO

bond	radicals formed	enthalpy of homolysis (kJ/mol)
N-O	[O]C(=O)Cc1ccccc1 + [N]=CCO	216
C-O	O=[C]Cc1ccccc1 + [O]N=CCO	308
C-H	O=C(Cc1ccccc1)ON=C[CH]O + [H]	325
C-C	O=[C]ON=CCO + [CH2]c1ccccc1	331
C-O	[CH2]C=NOC(=O)Cc1ccccc1 + [OH]	338
C-H	O=C([CH]c1ccccc1)ON=CCO + [H]	351
C-C	[CH]=NOC(=O)Cc1ccccc1 + [CH2]O	392
C-C	[CH2]C(=O)ON=CCO + [c]1ccccc1	411
O-H	[O]CC=NOC(=O)Cc1ccccc1 + [H]	449
C-H	O=C(Cc1c[c]ccc1)ON=CCO + [H]	471
C-H	O=C(Cc1[c]cccc1)ON=CCO + [H]	472
C-H	O=C(Cc1cc[c]cc1)ON=CCO + [H]	473